# Calculated conformers (gas phase, atoms numbered as in the SMILES, hydrogens last, ±0.1 kcal/mol)

## C(=N/[C@@H]1CS[C@H]2[C@H](Cc3ccccc3)CCN[C@@H]21)/C1CCCCC1

conformer: shape | energy above the lowest (kcal/mol)
- 1: C1-N2-C3-C4 -138°; C6-C7-C8-C9 174°; C7-C8-C9-C10 -78°; N2-C1-C19-C20 83°; S5 on C6 equatorial; C8 on C7 equatorial; C3 on C18 equatorial; C1 on C19 axial | 0.00
- 2: C1-N2-C3-C4 -81°; C6-C7-C8-C9 174°; C7-C8-C9-C10 -77°; N2-C1-C19-C20 124° | 2.42
- 3: C1-N2-C3-C4 -143°; C6-C7-C8-C9 68°; C7-C8-C9-C10 -113°; N2-C1-C19-C20 109° | 3.27
- 4: C1-N2-C3-C4 -151°; C6-C7-C8-C9 175°; C7-C8-C9-C10 107°; N2-C1-C19-C20 116° | 3.51
- 5: C1-N2-C3-C4 -90°; C6-C7-C8-C9 173°; C7-C8-C9-C10 -72°; N2-C1-C19-C20 148° | 4.71

## C(=N/[C@@H]1Cc2ccccc21)/[C@@H]1CCCCN1

- 1: C1-N2-C3-C4 -92°; N2-C1-C11-C12 -91°; C1 on C11 equatorial | 0.00
- 2: C1-N2-C3-C4 -60°; N2-C1-C11-C12 -122°; C1 on C11 equatorial | 0.05
- 3: C1-N2-C3-C4 -161°; N2-C1-C11-C12 80°; C1 on C11 equatorial | 1.20
- 4: C1-N2-C3-C4 71°; N2-C1-C11-C12 -122°; C1 on C11 equatorial | 1.25
- 5: C1-N2-C3-C4 -70°; N2-C1-C11-C12 98°; C1 on C11 equatorial | 1.65

## C(=N\[C@@H]1Cc2ccccc21)/[C@@H]1CCCCN1

- 1: C1-N2-C3-C4 -140°; N2-C1-C11-C12 -9°; C1 on C11 equatorial | 0.00
- 2: C1-N2-C3-C4 -134°; N2-C1-C11-C12 103°; C1 on C11 equatorial | 0.05
- 3: C1-N2-C3-C4 -141°; N2-C1-C11-C12 101°; C1 on C11 equatorial | 0.09
- 4: C1-N2-C3-C4 115°; N2-C1-C11-C12 47°; C1 on C11 equatorial | 0.63
- 5: C1-N2-C3-C4 109°; N2-C1-C11-C12 -100°; C1 on C11 equatorial | 0.70

## C(=N/[C@@H]1N[C@@H]2CNCCC[C@@H]2CS1)/[C@H]1CC[C@@H]2CCS[C@H]2C1

- 1: C1-N2-C3-N4 -157°; N2-C1-C14-C15 124°; N2 on C3 equatorial; C6 on C5 equatorial; C10 on C11 axial; C1 on C14 equatorial; C18 on C17 equatorial; S20 on C21 equatorial | 0.00
- 2: C1-N2-C3-N4 -154°; N2-C1-C14-C15 103°; N2 on C3 equatorial; C6 on C5 equatorial; C10 on C11 axial; C1 on C14 equatorial; C18 on C17 equatorial; S20 on C21 equatorial | 0.17
- 3: C1-N2-C3-N4 -131°; N2-C1-C14-C15 -62°; N2 on C3 equatorial; C6 on C5 equatorial; C10 on C11 axial; C1 on C14 equatorial; C18 on C17 equatorial; S20 on C21 equatorial | 3.68
- 4: C1-N2-C3-N4 -156°; N2-C1-C14-C15 14°; N2 on C3 equatorial; C6 on C5 equatorial; C10 on C11 axial; C1 on C14 equatorial; C18 on C17 equatorial; S20 on C21 equatorial | 4.76
- 5: C1-N2-C3-N4 -101°; N2-C1-C14-C15 137° | 5.65